## Isomers, computed (gas phase, 298.15 K, ±1 kJ/mol)

### C11H14

| isomer | relative enthalpy (kJ/mol) |
| --- | --- |
| C#C[C@H]1CC[C@@H](C#CC)CC1 | 1 |
| C#C[C@H]1CC[C@H](C#CC)CC1 | 0 |

### C14H18N2O

| isomer | relative enthalpy (kJ/mol) |
| --- | --- |
| C=C[C@@H](N/C=C/Cc1ccccc1)NC(C)=O | 4 |
| C=C[C@@H](N/C=C\Cc1ccccc1)NC(C)=O | 0 |